# Effects of one substituent, calculated (gas phase, 298.15 K, ±1.8 kJ/mol)

## Addition of methanol to the carbonyl group with CO

substituent: molecule; product; reaction enthalpy (kJ/mol)
trifluoromethyl: CC(=O)C(F)(F)F; COC(C)(O)C(F)(F)F; -59.0
methoxycarbonyl: COC(=O)C(C)=O; COC(=O)C(C)(O)OC; -55.8
difluoromethyl: CC(=O)C(F)F; COC(C)(O)C(F)F; -54.4
carboxymethyl: CC(=O)CC(=O)O; COC(C)(O)CC(=O)O; -52.7
H: CC=O; COC(C)O; -49.3
carbamoyl: CC(=O)C(N)=O; COC(C)(O)C(N)=O; -46.0
oxiranyl: CC(=O)C1CO1; COC(C)(O)C1CO1; -45.3
dimethylphosphino: CC(=O)P(C)C; COC(C)(O)P(C)C; -38.8
2-hydroxyethyl: CC(=O)CCO; COC(C)(O)CCO; -36.4
methyl: CC(C)=O; COC(C)(C)O; -36.4
4-nitrophenyl: CC(=O)c1ccc([N+](=O)[O-])cc1; COC(C)(O)c1ccc([N+](=O)[O-])cc1; -35.9
4-cyanophenyl: CC(=O)c1ccc(C#N)cc1; COC(C)(O)c1ccc(C#N)cc1; -35.0
ethyl: CCC(C)=O; CCC(C)(O)OC; -34.1
4-chlorophenyl: CC(=O)c1ccc(Cl)cc1; COC(C)(O)c1ccc(Cl)cc1; -30.7
propynyl: CC#CC(C)=O; CC#CC(C)(O)OC; -29.4
vinyl: C=CC(C)=O; C=CC(C)(O)OC; -29.3
4-fluorophenyl: CC(=O)c1ccc(F)cc1; COC(C)(O)c1ccc(F)cc1; -29.3
4-methylphenyl: CC(=O)c1ccc(C)cc1; COC(C)(O)c1ccc(C)cc1; -27.9
isopropenyl: C=C(C)C(C)=O; C=C(C)C(C)(O)OC; -26.6
4-methoxyphenyl: COc1ccc(C(C)=O)cc1; COc1ccc(C(C)(O)OC)cc1; -25.6

## Bond dissociation enthalpy

substituent: molecule; product; bond dissociation enthalpy (kJ/mol)
trimethylsilyl: CC(=O)CCC(O)[Si](C)(C)C; CC(=O)CC[C](O)[Si](C)(C)C + [H]; 360.4
cyclopropyl: CC(=O)CCC(O)C1CC1; CC(=O)CC[C](O)C1CC1 + [H]; 380.3
methyl: CC(=O)CCC(C)O; C[C](O)CCC(C)=O + [H]; 384.0
H: CC(=O)CCCO; CC(=O)CC[CH]O + [H]; 388.2
amino: CC(=O)CCC(N)O; CC(=O)CC[C](N)O + [H]; 389.4
hydroxy: CC(=O)CCC(O)O; CC(=O)CC[C](O)O + [H]; 395.1

## Proton affinity

substituent: molecule; product; proton affinity (kJ/mol)
chloro: N#Cc1ccc(CC(Cl)C=O)cc1; N#Cc1ccc(CC(Cl)C=[OH+])cc1; 765.4
H: N#Cc1ccc(CCC=O)cc1; N#Cc1ccc(CCC=[OH+])cc1; 789.9
methyl: CC(C=O)Cc1ccc(C#N)cc1; CC(C=[OH+])Cc1ccc(C#N)cc1; 793.1
2-thienyl: N#Cc1ccc(CC(C=O)c2cccs2)cc1; N#Cc1ccc(CC(C=[OH+])c2cccs2)cc1; 799.1
isopropenyl: C=C(C)C(C=O)Cc1ccc(C#N)cc1; C=C(C)C(C=[OH+])Cc1ccc(C#N)cc1; 801.6
cyclopropyl: N#Cc1ccc(CC(C=O)C2CC2)cc1; N#Cc1ccc(CC(C=[OH+])C2CC2)cc1; 804.4
carboxy: N#Cc1ccc(CC(C=O)C(=O)O)cc1; N#Cc1ccc(CC(C=[OH+])C(=O)O)cc1; 814.0